**Isomers of C11H12O2, calculated (gas phase, 298.15 K, machine-learned potential, ±0.6 kcal/mol)**

isomer: enthalpy above the lowest of these (kcal/mol)
- C=C(C)Cc1cccc(C(=O)O)c1: 0.0
- CC(=O)Cc1cccc(C(C)=O)c1: 3.4
- O=C(/C=C\O)CCc1ccccc1: 10.7
- CC(=O)C(=O)CCc1ccccc1: 10.9
- C=C[C@H](OC(C)=O)c1ccccc1: 13.2
- O=C=C(CC1CCC1)c1ccco1: 59.7
- C=CC(C=C)O/C=C\c1ccco1: 71.4
- C#CCCC(=O)O[C@H](C=C)CC#C: 95.4